Vibrations, calculated (gas phase, harmonic)

**COC(=O)[C@@H]1OCCCC[C@@H]2CN[C@H](C)C[C@@H]21, C13H23NO3**

Frequencies (harmonic, cm-1): 10, 63, 94, 102, 112, 154, 160, 174, 209, 214, 240, 241, 268, 278, 293, 330, 348, 359, 398, 420, 468, 475, 503, 511, 544, 614, 656, 706, 773, 784, 812, 824, 840, 856, 889, 904, 920, 931, 954, 963, 987, 1000, 1019, 1031, 1058, 1077, 1099, 1105, 1129, 1143, 1155, 1171, 1177, 1185, 1198, 1213, 1220, 1236, 1246, 1274, 1280, 1295, 1301, 1307, 1322, 1333, 1347, 1360, 1371, 1377, 1384, 1389, 1395, 1407, 1412, 1415, 1416, 1423, 1478, 1481, 1486, 1489, 1490, 1496, 1497, 1503, 1504, 1507, 1510, 1511, 1781, 2998, 3000, 3006, 3012, 3018, 3024, 3024, 3026, 3030, 3035, 3040, 3057, 3064, 3072, 3073, 3078, 3095, 3104, 3115, 3130, 3146, 3180, 3486
Zero-point energy: 224.7 kcal/mol
Entropy at 298.15 K (vibrations below 60 cm^-1 counted as 60): 533.9 J/(mol K)
Rotational constants (GHz): 0.558, 0.408, 0.271

**O=Cc1cccc2ccc(C(F)(F)F)cc12, C12H7F3O**

Frequencies (harmonic, cm-1): 20, 56, 104, 123, 151, 194, 225, 261, 275, 346, 374, 415, 433, 462, 506, 510, 539, 585, 586, 615, 660, 693, 732, 752, 768, 805, 852, 875, 906, 936, 960, 984, 1000, 1018, 1073, 1082, 1106, 1170, 1174, 1190, 1211, 1235, 1242, 1295, 1348, 1371, 1404, 1413, 1443, 1480, 1507, 1553, 1627, 1645, 1682, 1751, 2925, 3174, 3183, 3186, 3207, 3209, 3251
Zero-point energy: 101.3 kcal/mol
Entropy at 298.15 K (vibrations below 60 cm^-1 counted as 60): 465.2 J/(mol K)
Rotational constants (GHz): 0.942, 0.366, 0.276

**C[C@@H]1CCN[C@@]2(N(C)C)CCN[C@H](CCc3ccccn3)[C@H]2C1, C19H32N4**

Frequencies (harmonic, cm-1): 17, 34, 44, 71, 88, 113, 117, 142, 166, 177, 196, 228, 236, 248, 255, 266, 296, 312, 320, 324, 350, 359, 374, 387, 400, 410, 419, 443, 462, 470, 486, 505, 526, 534, 578, 597, 615, 632, 644, 654, 714, 751, 761, 778, 787, 802, 839, 874, 882, 897, 910, 920, 941, 951, 965, 980, 983, 1000, 1001, 1010, 1011, 1015, 1026, 1034, 1060, 1069, 1070, 1087, 1096, 1103, 1114, 1122, 1124, 1149, 1158, 1164, 1166, 1178, 1184, 1195, 1200, 1218, 1242, 1244, 1249, 1255, 1263, 1272, 1275, 1289, 1302, 1322, 1326, 1341, 1357, 1366, 1372, 1375, 1377, 1389, 1395, 1398, 1407, 1415, 1420, 1423, 1443, 1468, 1471, 1474, 1478, 1479, 1484, 1487, 1493, 1494, 1499, 1502, 1508, 1510, 1510, 1512, 1514, 1525, 1525, 1619, 1640, 2928, 2954, 2980, 3010, 3016, 3020, 3022, 3030, 3037, 3041, 3043, 3067, 3068, 3070, 3076, 3078, 3079, 3083, 3088, 3094, 3100, 3103, 3123, 3128, 3139, 3141, 3167, 3183, 3197, 3211, 3522, 3566
Zero-point energy: 312.9 kcal/mol
Entropy at 298.15 K (vibrations below 60 cm^-1 counted as 60): 623.3 J/(mol K)
Rotational constants (GHz): 0.398, 0.196, 0.164

**C[C@@H]1CCN[C@]2(N(C)C)CCN[C@@H](CCc3ccccn3)[C@@H]2C1, C19H32N4**

Frequencies (harmonic, cm-1): 14, 26, 31, 66, 71, 110, 119, 131, 153, 178, 208, 224, 240, 250, 252, 264, 278, 288, 310, 314, 326, 330, 359, 385, 390, 409, 420, 436, 457, 496, 498, 509, 516, 543, 590, 600, 611, 632, 679, 707, 755, 763, 776, 791, 817, 835, 849, 863, 876, 897, 904, 921, 937, 960, 969, 978, 985, 993, 1010, 1010, 1013, 1031, 1044, 1049, 1069, 1070, 1084, 1095, 1102, 1107, 1116, 1120, 1134, 1150, 1158, 1165, 1172, 1186, 1192, 1198, 1207, 1221, 1226, 1246, 1249, 1275, 1280, 1284, 1296, 1304, 1315, 1328, 1332, 1334, 1345, 1359, 1361, 1364, 1372, 1380, 1394, 1407, 1410, 1414, 1418, 1419, 1441, 1466, 1471, 1478, 1482, 1485, 1492, 1495, 1498, 1500, 1504, 1506, 1508, 1510, 1511, 1513, 1516, 1524, 1528, 1618, 1639, 2942, 2958, 2982, 3004, 3013, 3017, 3019, 3024, 3036, 3039, 3043, 3051, 3054, 3060, 3063, 3069, 3071, 3074, 3076, 3090, 3092, 3094, 3102, 3108, 3122, 3149, 3164, 3183, 3197, 3210, 3516, 3532
Zero-point energy: 313.0 kcal/mol
Entropy at 298.15 K (vibrations below 60 cm^-1 counted as 60): 627.7 J/(mol K)
Rotational constants (GHz): 0.431, 0.195, 0.165